Relaxed molecules: calculated positions (Å); atoms in the order of the SMILES, hydrogens last

FC(F)(F)c1ccc(C=C=CBr)cc1

F1: at (3.207, 0.996, 2.630)
C2: at (2.533, -0.118, 2.334)
F3: at (3.436, -1.035, 1.953)
F4: at (1.988, -0.570, 3.471)
C5: at (1.497, 0.105, 1.276)
C6: at (1.456, 1.289, 0.556)
C7: at (0.493, 1.457, -0.434)
C8: at (-0.430, 0.449, -0.707)
C9: at (-1.438, 0.663, -1.753)
C10: at (-2.348, -0.217, -2.103)
C11: at (-3.250, -1.094, -2.426)
Br12: at (-4.939, -1.151, -1.562)
C13: at (-0.377, -0.740, 0.029)
C14: at (0.579, -0.912, 1.013)
H15: at (2.166, 2.076, 0.765)
H16: at (0.456, 2.380, -0.996)
H17: at (-1.418, 1.618, -2.267)
H18: at (-3.132, -1.845, -3.191)
H19: at (-1.094, -1.524, -0.173)
H20: at (0.614, -1.830, 1.584)

Double bonds: C9=C10, C10=C11
Aromatic bonds: C5:C6, C5:C14, C6:C7, C7:C8, C8:C13, C13:C14

Angles: F1–C2–F3 107°, F1–C2–F4 107°, F1–C2–C5 112°, F3–C2–F4 107°, F3–C2–C5 112°, F4–C2–C5 112°, C2–C5–C6 121°, C2–C5–C14 119°, C6–C5–C14 120°, C5–C6–C7 120°, C6–C7–C8 121°, C7–C8–C9 119°, C7–C8–C13 119°, C9–C8–C13 122°, C8–C9–C10 125°, C9–C10–C11 179°, C10–C11–Br12 122°, C8–C13–C14 120°, C5–C14–C13 120°

C=C[C@H](NC(C)=O)O/C=C/c1ccncc1

C1: at (-2.353, -2.983, -2.220)
C2: at (-1.214, -3.225, -1.576)
C3: at (-0.358, -2.177, -0.936)
N4: at (-0.177, -2.475, 0.460)
C5: at (0.987, -2.201, 1.127)
C6: at (0.931, -2.421, 2.616)
O7: at (1.984, -1.796, 0.559)
O8: at (-0.974, -0.912, -1.128)
C9: at (-0.197, 0.146, -0.765)
C10: at (-0.739, 1.351, -0.567)
C11: at (0.019, 2.547, -0.208)
C12: at (-0.658, 3.751, -0.004)
C13: at (0.052, 4.890, 0.354)
N14: at (1.375, 4.921, 0.523)
C15: at (2.021, 3.765, 0.325)
C16: at (1.407, 2.576, -0.035)
H17: at (-2.730, -1.978, -2.329)
H18: at (-2.920, -3.795, -2.652)
H19: at (-0.835, -4.234, -1.473)
H20: at (0.642, -2.164, -1.374)
H21: at (-0.994, -2.724, 0.991)
H22: at (0.628, -1.487, 3.091)
H23: at (1.923, -2.678, 2.971)
H24: at (0.222, -3.196, 2.895)
H25: at (0.860, -0.067, -0.660)
H26: at (-1.811, 1.456, -0.672)
H27: at (-1.732, 3.801, -0.120)
H28: at (-0.470, 5.824, 0.515)
H29: at (3.095, 3.794, 0.464)
H30: at (2.013, 1.691, -0.169)

Double bonds: C1=C2, C5=O7, C9=C10
Aromatic bonds: C11:C12, C11:C16, C12:C13, C13:N14, N14:C15, C15:C16

Angles: C1–C2–C3 125°, C2–C3–N4 110°, C2–C3–O8 109°, N4–C3–O8 112°, C3–N4–C5 123°, N4–C5–C6 115°, N4–C5–O7 122°, C6–C5–O7 123°, C3–O8–C9 114°, O8–C9–C10 121°, C9–C10–C11 124°, C10–C11–C12 119°, C10–C11–C16 124°, C12–C11–C16 116°, C11–C12–C13 120°, C12–C13–N14 124°, C13–N14–C15 116°, N14–C15–C16 124°, C11–C16–C15 119°

C3 [C@H]: H20, N4, O8 anticlockwise seen from C2
C9=C10 E: O8 and C11 on opposite sides

CC(=O)[C@@H]1C=C[C@@H](Cc2ccccc2)C=C1

C1: at (3.755, 0.513, -1.629)
C2: at (3.878, -0.862, -1.029)
O3: at (4.898, -1.510, -1.103)
C4: at (2.656, -1.412, -0.283)
C5: at (1.385, -1.204, -1.050)
C6: at (0.372, -0.448, -0.622)
C7: at (0.358, 0.267, 0.694)
C8: at (-0.891, -0.108, 1.524)
C9: at (-2.180, 0.260, 0.844)
C10: at (-2.963, -0.705, 0.212)
C11: at (-4.136, -0.352, -0.448)
C12: at (-4.543, 0.977, -0.484)
C13: at (-3.771, 1.948, 0.145)
C14: at (-2.601, 1.590, 0.803)
C15: at (1.598, -0.002, 1.490)
C16: at (2.609, -0.763, 1.071)
H17: at (3.170, 0.450, -2.548)
H18: at (3.223, 1.183, -0.955)
H19: at (4.743, 0.899, -1.858)
H20: at (2.860, -2.479, -0.167)
H21: at (1.308, -1.700, -2.011)
H22: at (-0.512, -0.347, -1.240)
H23: at (0.289, 1.346, 0.502)
H24: at (-0.864, -1.181, 1.722)
H25: at (-0.825, 0.402, 2.487)
H26: at (-2.649, -1.741, 0.238)
H27: at (-4.732, -1.114, -0.931)
H28: at (-5.454, 1.252, -0.994)
H29: at (-4.084, 2.983, 0.128)
H30: at (-2.008, 2.351, 1.297)
H31: at (1.643, 0.437, 2.481)
H32: at (3.466, -0.927, 1.714)

Double bonds: C2=O3, C5=C6, C15=C16
Aromatic bonds: C9:C10, C9:C14, C10:C11, C11:C12, C12:C13, C13:C14

Angles: C1–C2–O3 122°, C1–C2–C4 117°, O3–C2–C4 121°, C2–C4–C5 112°, C2–C4–C16 108°, C5–C4–C16 112°, C4–C5–C6 124°, C5–C6–C7 124°, C6–C7–C8 111°, C6–C7–C15 112°, C8–C7–C15 110°, C7–C8–C9 113°, C8–C9–C10 121°, C8–C9–C14 120°, C10–C9–C14 118°, C9–C10–C11 121°, C10–C11–C12 120°, C11–C12–C13 120°, C12–C13–C14 120°, C9–C14–C13 121°, C7–C15–C16 124°, C4–C16–C15 124°

C7 [C@@H]: H23, C8, C15 clockwise seen from C6

[SiH3]CCOc1ccccc1

Si1: at (-2.136, 2.670, -0.485)
C2: at (-0.262, 2.800, -0.447)
C3: at (0.422, 1.457, -0.605)
O4: at (-0.154, 0.580, 0.353)
C5: at (0.294, -0.706, 0.379)
C6: at (1.279, -1.209, -0.465)
C7: at (1.659, -2.547, -0.348)
C8: at (1.071, -3.376, 0.594)
C9: at (0.086, -2.858, 1.436)
C10: at (-0.303, -1.534, 1.331)
H11: at (-2.540, 1.772, -1.588)
H12: at (-2.704, 4.012, -0.735)
H13: at (-2.685, 2.163, 0.784)
H14: at (0.049, 3.267, 0.489)
H15: at (0.063, 3.459, -1.255)
H16: at (1.500, 1.529, -0.437)
H17: at (0.257, 1.058, -1.611)
H18: at (1.753, -0.584, -1.206)
H19: at (2.422, -2.934, -1.009)
H20: at (1.371, -4.410, 0.676)
H21: at (-0.380, -3.492, 2.177)
H22: at (-1.065, -1.117, 1.974)

Aromatic bonds: C5:C6, C5:C10, C6:C7, C7:C8, C8:C9, C9:C10

Angles: Si1–C2–C3 113°, C2–C3–O4 107°, C3–O4–C5 118°, O4–C5–C6 124°, O4–C5–C10 116°, C6–C5–C10 120°, C5–C6–C7 119°, C6–C7–C8 121°, C7–C8–C9 119°, C8–C9–C10 121°, C5–C10–C9 120°